A distorted molecule, calculated positions (Å) and forces (eV/Å, ±0.009). Atoms in the order of the SMILES, hydrogens last

C=CCCCCN:

Energy above the relaxed shape: 0.22 eV

atom x y z Fx Fy Fz
C1 3.31 -1.30 -0.93 0.44 -1.10 0.61
C2 2.58 -0.22 -0.74 -0.20 0.57 -0.60
C3 1.48 -0.11 0.25 -0.83 0.87 0.14
C4 0.09 0.11 -0.41 0.63 0.90 0.46
C5 -1.03 0.29 0.61 0.73 1.27 -0.80
C6 -2.36 0.49 -0.06 -0.90 1.85 1.44
N7 -3.51 0.70 0.89 0.44 -1.93 -2.69
H8 3.18 -2.17 -0.27 0.06 0.46 -0.44
H9 4.11 -1.36 -1.65 -0.01 0.04 -0.14
H10 2.74 0.64 -1.41 -0.06 -0.19 0.31
H11 1.45 -0.98 0.88 0.05 -0.28 0.05
H12 1.67 0.75 0.91 -0.02 -0.18 -0.14
H13 -0.12 -0.71 -1.05 -0.17 -0.70 -0.53
H14 0.13 1.01 -1.06 0.09 -0.34 0.22
H15 -0.78 1.14 1.25 -0.17 -0.18 -0.10
H16 -1.06 -0.57 1.22 -0.11 -1.24 0.98
H17 -2.33 1.39 -0.70 0.11 -0.16 -0.03
H18 -2.60 -0.33 -0.68 -0.34 -0.99 -0.74
H19 -3.56 -0.14 1.43 -0.25 -0.39 0.64
H20 -3.38 1.46 1.47 0.53 1.74 1.36